## Conformers (computed, isolated molecules, atoms numbered as in the SMILES, hydrogens last, from a machine-learned potential, ±0.1 kcal/mol)

### C#CC[C@@](N)(O)CC(C)C

| conformer | shape | ΔE (kcal/mol) |
| --- | --- | --- |
| 1 | C2-C3-C4-N5 -177°; C3-C4-N5-H14 66°; C3-C4-O6-H16 57°; C3-C4-C7-C8 47°; C4-C7-C8-C9 -173° | 0.00 |
| 2 | C2-C3-C4-N5 -175°; C3-C4-N5-H14 63°; C3-C4-O6-H16 55°; C3-C4-C7-C8 168°; C4-C7-C8-C9 -175° | 0.34 |
| 3 | C2-C3-C4-N5 60°; C3-C4-N5-H14 -170°; C3-C4-O6-H16 -77°; C3-C4-C7-C8 166°; C4-C7-C8-C9 63° | 0.74 |
| 4 | C2-C3-C4-N5 60°; C3-C4-N5-H14 -72°; C3-C4-O6-H16 -166°; C3-C4-C7-C8 -58°; C4-C7-C8-C9 97° | 0.84 |
| 5 | C2-C3-C4-N5 52°; C3-C4-N5-H14 -164°; C3-C4-O6-H16 -84°; C3-C4-C7-C8 54°; C4-C7-C8-C9 68° | 2.09 |

### CCC(=O)OCC#N

| conformer | shape | ΔE (kcal/mol) |
| --- | --- | --- |
| 1 | C1-C2-C3-O4 3°; C2-C3-O5-C6 -178°; C3-O5-C6-C7 79° | 0.00 |
| 2 | C1-C2-C3-O4 0°; C2-C3-O5-C6 -180°; C3-O5-C6-C7 180° | 0.12 |
| 3 | C1-C2-C3-O4 -97°; C2-C3-O5-C6 -175°; C3-O5-C6-C7 78° | 0.75 |
| 4 | C1-C2-C3-O4 101°; C2-C3-O5-C6 178°; C3-O5-C6-C7 -179° | 0.93 |